# Computed effects of one substituent (gas phase, 298.15 K, machine-learned potential, ±2 kJ/mol)

## Bond dissociation enthalpy

| substituent | molecule | product | bond dissociation enthalpy (kJ/mol) |
| --- | --- | --- | --- |
| mercapto | O=C(OCF)c1cccc(S)c1 | [O]C(=O)c1cccc(S)c1 + [CH2]F | 393.0 |
| acetyl | CC(=O)c1cccc(C(=O)OCF)c1 | CC(=O)c1cccc(C([O])=O)c1 + [CH2]F | 393.8 |
| chloro | O=C(OCF)c1cccc(Cl)c1 | [O]C(=O)c1cccc(Cl)c1 + [CH2]F | 394.0 |
| carbamoyl | NC(=O)c1cccc(C(=O)OCF)c1 | NC(=O)c1cccc(C([O])=O)c1 + [CH2]F | 394.4 |
| methylsulfonyl | CS(=O)(=O)c1cccc(C(=O)OCF)c1 | CS(=O)(=O)c1cccc(C([O])=O)c1 + [CH2]F | 396.7 |

| substituent | molecule | product | bond dissociation enthalpy (kJ/mol) |
| --- | --- | --- | --- |
| isopropyl | CC(C)c1ccc(CO)cc1 | CC(C)c1[c]cc(CO)cc1 + [H] | 470.6 |
| acetoxy | CC(=O)Oc1ccc(CO)cc1 | CC(=O)Oc1[c]cc(CO)cc1 + [H] | 476.0 |
| fluoro | OCc1ccc(F)cc1 | OCc1c[c]c(F)cc1 + [H] | 478.9 |
| nitrosooxy | O=NOc1ccc(CO)cc1 | O=NOc1[c]cc(CO)cc1 + [H] | 480.3 |
| nitro | O=[N+]([O-])c1ccc(CO)cc1 | O=[N+]([O-])c1[c]cc(CO)cc1 + [H] | 482.7 |

## Proton affinity

| substituent | molecule | product | proton affinity (kJ/mol) |
| --- | --- | --- | --- |
| chloro | CC(=O)Nc1nc(Cl)c[nH]1 | CC(=O)Nc1[nH]cc(Cl)[nH+]1 | 923.7 |
| acetyl | CC(=O)Nc1nc(C(C)=O)c[nH]1 | CC(=O)Nc1[nH]cc(C(C)=O)[nH+]1 | 944.7 |
| H | CC(=O)Nc1ncc[nH]1 | CC(=O)Nc1[nH]cc[nH+]1 | 950.1 |
| methoxycarbonyl | COC(=O)c1c[nH]c(NC(C)=O)n1 | COC(=O)c1c[nH]c(NC(C)=O)[nH+]1 | 951.8 |
| dimethylamino | CC(=O)Nc1nc(N(C)C)c[nH]1 | CC(=O)Nc1[nH]cc(N(C)C)[nH+]1 | 965.5 |